Conformers, calculated (isolated molecules, atoms numbered as in the SMILES, hydrogens last, ±0.4 kJ/mol)

O=C(Nc1ccnc(/C=N\O)n1)c1cnc(Cl)c2c1OCC2:

| conformer | shape | energy above the lowest (kJ/mol) |
| --- | --- | --- |
| 1 | O1-C2-N3-C4 -1°; C2-N3-C4-C5 1°; N7-C8-C9-N10 0°; C9-N10-O11-H27 0°; O1-C2-C13-C14 0°; hydrogen bond O11-H···N7 1.75 Å | 0.00 |
| 2 | O1-C2-N3-C4 0°; C2-N3-C4-C5 1°; N7-C8-C9-N10 -180°; C9-N10-O11-H27 0°; O1-C2-C13-C14 0°; hydrogen bond O11-H···N12 1.76 Å | 2.73 |
| 3 | O1-C2-N3-C4 0°; C2-N3-C4-C5 1°; N7-C8-C9-N10 -179°; C9-N10-O11-H27 180°; O1-C2-C13-C14 1° | 20.28 |
| 4 | O1-C2-N3-C4 2°; C2-N3-C4-C5 4°; N7-C8-C9-N10 0°; C9-N10-O11-H27 0°; O1-C2-C13-C14 -142°; hydrogen bond O11-H···N7 1.75 Å | 22.54 |
| 5 | O1-C2-N3-C4 1°; C2-N3-C4-C5 -2°; N7-C8-C9-N10 3°; C9-N10-O11-H27 180°; O1-C2-C13-C14 -1° | 23.43 |

O=C(Nc1ccnc(F)c1)[C@]12CCC[C@H]1Cc1nccnc12:

| conformer | shape | energy above the lowest (kJ/mol) |
| --- | --- | --- |
| 1 | O1-C2-N3-C4 1°; C2-N3-C4-C5 -3°; O1-C2-C11-C12 93°; hydrogen bond N3-H···N21 2.00 Å | 0.00 |
| 2 | O1-C2-N3-C4 1°; C2-N3-C4-C5 177°; O1-C2-C11-C12 96°; hydrogen bond N3-H···N21 2.08 Å | 1.56 |
| 3 | O1-C2-N3-C4 0°; C2-N3-C4-C5 -2°; O1-C2-C11-C12 95°; hydrogen bond N3-H···N21 2.07 Å | 2.33 |

O=C(Nc1ccnc(F)c1)[C@]12CCC[C@@H]1Cc1nccnc12:

| conformer | shape | energy above the lowest (kJ/mol) |
| --- | --- | --- |
| 1 | O1-C2-N3-C4 1°; C2-N3-C4-C5 175°; O1-C2-C11-C12 100° | 0.00 |
| 2 | O1-C2-N3-C4 0°; C2-N3-C4-C5 -4°; O1-C2-C11-C12 101° | 0.95 |
| 3 | O1-C2-N3-C4 1°; C2-N3-C4-C5 -176°; O1-C2-C11-C12 39° | 11.97 |

O=C(Nc1ccnc(Nc2nnno2)c1)N[C@H]1Cc2ccccc21:

| conformer | shape | energy above the lowest (kJ/mol) |
| --- | --- | --- |
| 1 | O1-C2-N3-C4 -4°; C2-N3-C4-C5 -1°; N7-C8-N9-C10 -178°; C8-N9-C10-N11 0°; O1-C2-N16-C17 159° | 0.00 |
| 2 | O1-C2-N3-C4 -3°; C2-N3-C4-C5 -2°; N7-C8-N9-C10 -179°; C8-N9-C10-N11 0°; O1-C2-N16-C17 9° | 6.15 |
| 3 | O1-C2-N3-C4 -1°; C2-N3-C4-C5 0°; N7-C8-N9-C10 -178°; C8-N9-C10-N11 -1°; O1-C2-N16-C17 9° | 6.38 |
| 4 | O1-C2-N3-C4 171°; C2-N3-C4-C5 -25°; N7-C8-N9-C10 -179°; C8-N9-C10-N11 0°; O1-C2-N16-C17 9° | 13.72 |
| 5 | O1-C2-N3-C4 0°; C2-N3-C4-C5 -1°; N7-C8-N9-C10 -179°; C8-N9-C10-N11 0°; O1-C2-N16-C17 8° | 15.51 |

O=C(Nc1ccnc2c1CC2)Nc1nnnc2sccc12:

| conformer | shape | energy above the lowest (kJ/mol) |
| --- | --- | --- |
| 1 | O1-C2-N3-C4 0°; C2-N3-C4-C5 180°; O1-C2-N12-C13 -180°; C2-N12-C13-N14 0°; hydrogen bond N3-H···N14 1.87 Å | 0.00 |
| 2 | O1-C2-N3-C4 0°; C2-N3-C4-C5 0°; O1-C2-N12-C13 180°; C2-N12-C13-N14 0°; hydrogen bond N3-H···N14 1.87 Å | 0.37 |
| 3 | O1-C2-N3-C4 -172°; C2-N3-C4-C5 -156°; O1-C2-N12-C13 3°; C2-N12-C13-N14 -157° | 21.87 |
| 4 | O1-C2-N3-C4 -3°; C2-N3-C4-C5 164°; O1-C2-N12-C13 4°; C2-N12-C13-N14 145° | 21.89 |
| 5 | O1-C2-N3-C4 3°; C2-N3-C4-C5 3°; O1-C2-N12-C13 -5°; C2-N12-C13-N14 -144° | 23.72 |

O=C(Nc1ccnc2c1CCCC2)c1ccnnc1:

| conformer | shape | energy above the lowest (kJ/mol) |
| --- | --- | --- |
| 1 | O1-C2-N3-C4 0°; C2-N3-C4-C5 -2°; O1-C2-C14-C15 -20° | 0.00 |
| 2 | O1-C2-N3-C4 1°; C2-N3-C4-C5 12°; O1-C2-C14-C15 -151° | 3.26 |
| 3 | O1-C2-N3-C4 -4°; C2-N3-C4-C5 -121°; O1-C2-C14-C15 -156° | 9.56 |
| 4 | O1-C2-N3-C4 -8°; C2-N3-C4-C5 -114°; O1-C2-C14-C15 20° | 11.04 |
| 5 | O1-C2-N3-C4 -158°; C2-N3-C4-C5 30°; O1-C2-C14-C15 -140° | 14.29 |